Bond strengths (computed, isolated molecules, 298.15 K, ±0.6 kcal/mol)

COC(=O)c1ccc(OC(C)=O)cc1:

bond: radicals formed; bond dissociation enthalpy (kcal/mol)
C-O: methyl radical, [CH3] + CC(=O)Oc1ccc(C([O])=O)cc1; 87.7
C-O: methoxy radical, C[O] + CC(=O)Oc1ccc([C]=O)cc1; 100.6
C-C: CO[C]=O + CC(=O)Oc1cc[c]cc1; 108.6
C-O: COC(=O)c1cc[c]cc1 + CC([O])=O; 100.1
C-O: COC(=O)c1ccc([O])cc1 + acetyl radical, C[C]=O; 76.7
C-C: COC(=O)c1ccc(O[C]=O)cc1 + methyl radical, [CH3]; 93.3
C-H: [CH2]OC(=O)c1ccc(OC(C)=O)cc1 + hydrogen atom, [H]; 99.3
C-H: COC(=O)c1[c]cc(OC(C)=O)cc1 + hydrogen atom, [H]; 113.9
C-H: COC(=O)c1c[c]c(OC(C)=O)cc1 + hydrogen atom, [H]; 113.7
C-H: [CH2]C(=O)Oc1ccc(C(=O)OC)cc1 + hydrogen atom, [H]; 98.5

CC(C)CN(C)c1nnc(OCO)s1:

C-C: methyl radical, [CH3] + C[CH]CN(C)c1nnc(OCO)s1; 88.3
C-C: isopropyl radical, C[CH]C + [CH2]N(C)c1nnc(OCO)s1; 79.6
C-N: [CH2]C(C)C + C[N]c1nnc(OCO)s1; 72.1
C-N: CC(C)C[N]c1nnc(OCO)s1 + methyl radical, [CH3]; 70.0
C-N: C[N]CC(C)C + OCOc1nn[c]s1; 100.2
C-O: CC(C)CN(C)c1nn[c]s1 + [O]CO; 103.6
C-O: CC(C)CN(C)c1nnc([O])s1 + [CH2]O; 57.0
C-O: [CH2]Oc1nnc(N(C)CC(C)C)s1 + hydroxyl radical, [OH]; 102.5
C-H: [CH2]C(C)CN(C)c1nnc(OCO)s1 + hydrogen atom, [H]; 101.4
C-H: C[C](C)CN(C)c1nnc(OCO)s1 + hydrogen atom, [H]; 96.4
C-H: CC(C)[CH]N(C)c1nnc(OCO)s1 + hydrogen atom, [H]; 92.5
C-H: [CH2]N(CC(C)C)c1nnc(OCO)s1 + hydrogen atom, [H]; 90.7
C-H: CC(C)CN(C)c1nnc(O[CH]O)s1 + hydrogen atom, [H]; 98.7
O-H: CC(C)CN(C)c1nnc(OC[O])s1 + hydrogen atom, [H]; 108.4

COCC(C)(C)CO:

C-O: methyl radical, [CH3] + CC(C)(C[O])CO; 84.7
C-O: methoxy radical, C[O] + [CH2]C(C)(C)CO; 87.9
C-C: [CH2]OC + C[C](C)CO; 86.5
C-C: COC[C](C)CO + methyl radical, [CH3]; 89.2
C-C: COC[C](C)C + [CH2]O; 87.0
C-O: [CH2]C(C)(C)COC + hydroxyl radical, [OH]; 96.7
C-H: [CH2]OCC(C)(C)CO + hydrogen atom, [H]; 97.0
C-H: CO[CH]C(C)(C)CO + hydrogen atom, [H]; 96.2
C-H: [CH2]C(C)(CO)COC + hydrogen atom, [H]; 102.3
C-H: COCC(C)(C)[CH]O + hydrogen atom, [H]; 94.2
O-H: COCC(C)(C)C[O] + hydrogen atom, [H]; 105.5